**Computed reaction enthalpies from bond strengths (gas phase, 298.15 K, bond dissociation enthalpies in kcal/mol, machine-learned potential, ±0.5 kcal/mol)**

COP(=O)(O)OCCF + [H][H] → COP(=O)(O)O + CCF
Broken: O-C in COP(=O)(O)OCCF 92.9, H-H in [H][H] 104.1
Formed: O-H in COP(=O)(O)O 114.3, C-H in CCF 102.9
ΔH = 197.0 - 217.2 = -20.2 kcal/mol

COP(=O)(O)OCO + C → CCO + COP(=O)(O)O
Broken: C-O in COP(=O)(O)OCO 97.3, C-H in C 104.7
Formed: C-C in CCO 87.0, O-H in COP(=O)(O)O 114.3
ΔH = 202.0 - 201.3 = 0.7 kcal/mol